Geometry (calculated, isolated molecules, Å, at the energy minimum):

23
C9H10F2O2
H 1.2312 3.3475 -2.2755
H -1.7502 0.5547 0.6329
O -0.6728 2.0175 -1.2038
H 1.7733 -2.8875 0.2997
H -0.4015 -3.4471 1.3354
C 2.0071 2.8313 -1.7122
H 2.1835 -0.6038 -0.5686
C -0.9751 -0.1955 0.5703
C 1.0047 -2.1324 0.3819
H 2.8950 2.7198 -2.3259
H 0.6083 2.2237 0.2940
C -1.2060 -1.4761 1.0563
O 1.5945 1.5233 -1.3519
C 1.2399 -0.8511 -0.1079
H -0.9227 1.3651 -1.8651
C -0.2138 -2.4493 0.9657
F -2.8961 -3.0723 1.4033
F -3.4909 -0.9683 1.3137
C 0.4625 1.5250 -0.5368
C 0.2481 0.1206 -0.0199
H 2.2520 3.4153 -0.8211
H -2.4629 -1.7516 2.8116
C -2.5079 -1.8090 1.7241

Structure: CO[C@@H](O)c1cccc(C(F)F)c1

32
C13H11BrClFN2O2S
C -3.2342 0.2360 0.8858
C 2.2885 1.6056 -2.0606
N -3.7738 -0.9737 0.7382
H -2.6064 3.0492 0.9016
O -0.5619 -3.2870 0.8228
C 1.0343 1.4787 -3.8941
H 3.0330 1.8932 -1.3437
C 2.0799 2.1570 -3.3577
O 0.5738 0.5468 -3.0293
Br 0.9241 -1.0148 3.1418
C 1.0299 -1.5762 1.2601
H -1.2998 3.6701 1.9198
C -1.9055 2.7964 1.6929
F 2.2379 -3.1555 -0.0226
C -0.3819 -2.0921 0.9617
Cl 2.8460 0.4282 0.8821
H 0.1294 -0.9404 -1.1577
H 1.6477 -3.5533 1.8585
H -3.8704 1.1021 0.9105
S -0.7408 1.5299 1.1608
C -1.5399 -1.1889 0.9040
H -2.4377 2.4830 2.5877
C 2.0350 -2.7254 1.2717
C 1.4833 -0.4774 0.3464
H 2.9830 -2.3710 1.6709
C -1.8282 0.1777 0.9940
H -2.8701 -2.7978 0.6547
C 0.9617 -0.3066 -0.8777
H 2.6355 2.9488 -3.8269
C 1.3471 0.6256 -1.9008
H 0.5250 1.5356 -4.8381
N -2.7442 -1.8039 0.7432

Structure: CSc1cn[nH]c1C(=O)[C@@](Br)(CF)/C(Cl)=C/c1ccco1

24
C10H9ClFNO2
C -0.1846 0.4796 -0.5178
Cl -2.6995 -1.4324 -2.9462
N -0.0544 2.7881 0.6529
C -0.3347 -1.9822 -1.7836
O -2.2472 1.1309 -1.5273
H 2.3540 0.9059 0.3752
C -1.2897 0.1933 -1.3239
H 2.8370 -0.8022 0.4034
H 3.4369 -0.2309 2.7535
F 1.7078 -2.5700 -0.8239
C 0.8572 -0.4388 -0.3269
C -3.3106 1.0759 -0.5708
C 0.7410 -1.6555 -0.9754
H 2.6685 1.3712 2.6201
C 2.0061 -0.1138 0.5772
C 2.4887 0.3107 2.8160
O 1.5422 -0.2115 1.9062
H 2.0728 0.1932 3.8115
C -1.3503 -1.0533 -1.9502
H -3.8118 0.1089 -0.6153
H -0.3766 -2.9450 -2.2694
H -2.9272 1.2540 0.4341
C -0.1232 1.7594 0.1255
H -4.0024 1.8645 -0.8450

Structure: COCc1c(F)cc(Cl)c(OC)c1C#N

34
C12H20NP
H -0.6535 -2.3342 -1.2375
H -3.2131 0.0795 -1.1467
H 1.8542 -2.6598 -0.9343
H 2.8407 1.6725 -2.2221
H 3.2786 -1.0609 -0.2105
C 0.7091 -0.1405 -0.2606
H -4.1466 1.0051 0.0315
C -0.2526 2.0090 -0.9525
H -0.3858 -0.7945 2.2650
C 1.6024 -2.5811 0.1197
C -0.3453 0.8189 -0.2299
H -1.0702 2.3877 2.3031
H -1.0704 2.7144 -0.9338
H -1.8809 3.1552 0.9262
H 0.9249 3.2322 -2.2716
C -0.7651 -2.1734 -0.1642
P -1.8881 0.6670 0.8019
C 0.4477 -1.4042 1.9307
H 1.3742 -0.9691 2.3097
N 3.0614 -0.5264 -1.0299
H 1.2155 -3.5445 0.4519
C 1.8857 0.2437 -0.9521
H 3.8507 0.0422 -1.2903
C 1.9340 1.4416 -1.6763
H 0.3362 -2.3971 2.3720
C 0.8712 2.3155 -1.7013
C -1.9138 2.3143 1.6178
C 0.5140 -1.5299 0.4017
H -2.8318 2.3766 2.2034
H -3.0279 1.8399 -1.0636
H 2.5110 -2.4126 0.6991
H -1.6584 -1.5815 0.0059
H -0.9249 -3.1421 0.3121
C -3.1832 0.9364 -0.4744

Structure: CP(C)c1cccc(N)c1C(C)(C)C

22
C10H10OS
H 0.1062 -1.0010 2.1252
C 0.5116 -2.7784 -1.7973
C -2.2310 -0.1756 1.0171
C -0.9537 0.6153 1.1691
C 0.5332 -1.1063 0.0342
S -0.2305 -2.6202 -0.2630
C 0.2595 -0.3246 1.2819
H 1.8987 0.1644 -1.0378
O -3.1069 0.0860 0.2309
H 1.8854 -1.6169 -2.9854
C 0.3561 2.4964 0.2337
H 0.3216 -3.6468 -2.4042
H -1.0396 1.1320 2.1328
C -0.8241 1.6540 0.0569
C 1.3297 -0.7539 -1.0213
H -2.3325 -1.0361 1.7057
C 1.3456 3.1637 0.4061
C 1.3189 -1.7126 -2.0723
H 1.1359 0.2798 1.5136
H -0.7691 1.1441 -0.9060
H -1.7222 2.2694 0.0319
H 2.2072 3.7672 0.5483

Structure: C#CC[C@@H](C=O)Cc1cccs1

20
C7H8F3NO
C 0.1502 1.0433 0.6935
F 2.5981 2.0561 2.2245
H 2.0922 -0.5016 -0.7705
C -3.1161 -1.8956 -0.6377
H 1.6479 2.4405 -0.1699
F 3.8548 1.3862 0.6038
C 2.6627 1.2039 1.1942
H -3.7921 -1.3748 -1.3146
H -3.7074 -2.3389 0.1571
C -2.1729 -0.8885 -0.0321
N -0.9446 -0.7940 -0.6477
H -0.4884 1.4031 1.4801
C 1.5370 1.4310 0.2252
O -2.4665 -0.1847 0.9093
H -0.7378 -1.4077 -1.4148
H 1.3985 0.7033 -1.8872
C 1.3895 0.3249 -0.8661
F 2.6646 -0.0330 1.7024
C 0.0305 0.1029 -0.2571
H -2.6002 -2.6766 -1.1924

Structure: CC(=O)NC1=C[C@@H](C(F)(F)F)C1